## Geometry and vibrations of COc1cccc(/C=C\CO)c1, C10H12O2 (calculated, isolated molecules, Å, at the energy minimum)

24
C10H12O2
C 2.4103 0.6417 1.7104
O 2.7123 -0.2598 0.6603
C 1.7169 -0.5177 -0.2275
C 2.0300 -1.4145 -1.2506
C 1.0773 -1.7161 -2.2092
C -0.1882 -1.1397 -2.1563
C -0.5135 -0.2621 -1.1228
C -1.8638 0.3168 -1.0839
C -2.5815 0.6540 -0.0009
C -2.1634 0.4723 1.4272
O -1.4177 1.5770 1.9506
C 0.4549 0.0623 -0.1617
H 1.5791 0.2789 2.3167
H 3.3073 0.7031 2.3169
H 2.1617 1.6303 1.3224
H 3.0192 -1.8472 -1.2794
H 1.3231 -2.4030 -3.0067
H -0.9270 -1.3778 -2.9094
H -2.3314 0.4528 -2.0532
H -3.5680 1.0725 -0.1659
H -1.5071 -0.3900 1.5250
H -3.0451 0.2987 2.0476
H -1.9008 2.3809 1.7499
H 0.2154 0.7868 0.6005

Frequencies (harmonic, cm-1): 43, 90, 100, 132, 150, 216, 232, 257, 281, 291, 377, 436, 459, 472, 518, 561, 630, 669, 711, 732, 770, 815, 903, 928, 940, 967, 987, 999, 1011, 1019, 1078, 1084, 1103, 1178, 1179, 1191, 1209, 1222, 1274, 1304, 1324, 1355, 1364, 1417, 1450, 1466, 1491, 1506, 1514, 1524, 1532, 1633, 1649, 1685, 3028, 3037, 3097, 3109, 3140, 3160, 3162, 3181, 3196, 3211, 3227, 3840
Zero-point energy: 125.5 kcal/mol
Entropy at 298.15 K (vibrations below 60 cm^-1 counted as 60): 441.9 J/(mol K)
Rotational constants (GHz): 1.202, 0.776, 0.489